## Proton affinities (calculated, isolated molecules, 298.15 K, from a machine-learned potential, ±0.02 eV)

### N#Cc1nc(-c2ccccc2)co1

ion formed: atom | proton affinity (eV)
N#Cc1[nH+]c(-c2ccccc2)co1: N | 8.736
[NH+]#Cc1nc(-c2ccccc2)co1: N | 7.991

### O=[N+]([O-])c1nccc(F)n1

O=[N+]([O-])c1nc(F)cc[nH+]1: N | 8.526
O=[N+]([O-])c1nccc(F)[nH+]1: N | 8.263

### O=C(O)N1CCC(C(F)(F)F)C1

OC(=[OH+])N1CCC(C(F)(F)F)C1: O | 8.893

### CC(=O)N(C)c1cc(CC(=O)c2n[nH]nc2C(C)C)n[nH]1

CC(=O)N(C)c1cc(CC(=O)c2n[nH]nc2C(C)C)[nH+][nH]1: N | 10.265
CC(=O)N(C)c1cc(CC(=O)c2n[nH][nH+]c2C(C)C)n[nH]1: N | 9.180
CC(=[OH+])N(C)c1cc(CC(=O)c2n[nH]nc2C(C)C)n[nH]1: O | 9.064

### CS(=O)(=O)c1ccc(F)cc1CN

CS(=O)(=O)c1ccc(F)cc1C[NH3+]: N | 9.784

### C=CC1CC(CO)C(=O)O1

C=CC1CC(CO)C(=[OH+])O1: O | 9.074
C=CC1CC(CO)C(=O)[OH+]1: O | 8.052

### CC(=O)CN[N+](=O)[O-]

CC(=[OH+])CN[N+](=O)[O-]: O | 8.360
CC(=O)C[NH2+][N+](=O)[O-]: N | 8.218